Vibrations (calculated, gas phase, harmonic):

C1C[C@H]2CN[C@H]2CN1, C6H12N2:

Frequencies (harmonic, cm-1): 171, 189, 321, 379, 400, 447, 484, 626, 665, 759, 798, 819, 897, 944, 953, 976, 990, 1007, 1041, 1077, 1093, 1125, 1154, 1173, 1183, 1198, 1242, 1257, 1294, 1312, 1322, 1343, 1352, 1380, 1398, 1401, 1428, 1479, 1483, 1503, 1510, 1528, 2924, 2936, 3013, 3035, 3068, 3079, 3084, 3087, 3090, 3100, 3501, 3544
Zero-point energy: 4.994 eV
Entropy at 298.15 K (vibrations below 60 cm^-1 counted as 60): 335.3 J/(mol K)
Rotational constants (GHz): 3.478, 2.075, 1.553

C1C[C@H]2CN[C@@H]2CN1, C6H12N2:

Frequencies (harmonic, cm-1): 206, 218, 330, 342, 363, 447, 518, 538, 662, 742, 786, 840, 874, 939, 944, 964, 979, 992, 1035, 1047, 1117, 1134, 1147, 1178, 1185, 1205, 1233, 1264, 1290, 1301, 1323, 1341, 1356, 1371, 1383, 1422, 1435, 1485, 1497, 1498, 1506, 1519, 2939, 3012, 3028, 3030, 3035, 3045, 3081, 3095, 3099, 3109, 3512, 3521
Zero-point energy: 4.988 eV
Entropy at 298.15 K (vibrations below 60 cm^-1 counted as 60): 335.0 J/(mol K)
Rotational constants (GHz): 3.726, 1.920, 1.381

CC(C)(C)c1cc(Br)on1, C7H10BrNO:

Frequencies (harmonic, cm-1): 37, 92, 131, 213, 232, 256, 272, 284, 286, 344, 350, 409, 452, 493, 603, 634, 728, 804, 843, 912, 952, 959, 968, 972, 992, 1050, 1054, 1090, 1202, 1251, 1259, 1290, 1401, 1405, 1431, 1443, 1480, 1484, 1491, 1491, 1507, 1511, 1531, 1605, 3031, 3033, 3042, 3109, 3113, 3115, 3117, 3121, 3131, 3287
Zero-point energy: 4.358 eV
Entropy at 298.15 K (vibrations below 60 cm^-1 counted as 60): 424.5 J/(mol K)
Rotational constants (GHz): 2.739, 0.403, 0.380